Conformers (calculated, gas phase, atoms numbered as in the SMILES, hydrogens last, from a machine-learned potential, ±0.4 kJ/mol)

C#CCC[C@@H](C(=O)O)C(C)(C)C

conformer,shape,energy above the lowest (kJ/mol)
1,C2-C3-C4-C5 62°; C3-C4-C5-C6 66°; C4-C5-C6-O7 47°; C5-C6-O8-H19 -179°; C4-C5-C9-C10 -172°,0.00
2,C2-C3-C4-C5 178°; C3-C4-C5-C6 64°; C4-C5-C6-O7 50°; C5-C6-O8-H19 -179°; C4-C5-C9-C10 71°,2.30
3,C2-C3-C4-C5 64°; C3-C4-C5-C6 62°; C4-C5-C6-O7 -128°; C5-C6-O8-H19 180°; C4-C5-C9-C10 73°,5.24
4,C2-C3-C4-C5 -63°; C3-C4-C5-C6 82°; C4-C5-C6-O7 48°; C5-C6-O8-H19 -179°; C4-C5-C9-C10 -49°,6.43
5,C2-C3-C4-C5 -62°; C3-C4-C5-C6 129°; C4-C5-C6-O7 43°; C5-C6-O8-H19 -180°; C4-C5-C9-C10 58°,12.26

O=C(Nc1cccc2ccccc12)[C@@H]1NCN(C(=O)O)C[C@@H]1F

conformer,shape,energy above the lowest (kJ/mol)
1,O1-C2-N3-C4 -1°; C2-N3-C4-C5 2°; O1-C2-C14-N15 -175°; C16-N17-C18-O19 -3°; N17-C18-O20-H36 179°; hydrogen bond N3-H···N15 2.06 Å,0.00
2,O1-C2-N3-C4 0°; C2-N3-C4-C5 -8°; O1-C2-C14-N15 -177°; C16-N17-C18-O19 -5°; N17-C18-O20-H36 179°; hydrogen bond N3-H···N15 2.05 Å,0.13
3,O1-C2-N3-C4 0°; C2-N3-C4-C5 6°; O1-C2-C14-N15 -172°; C16-N17-C18-O19 170°; N17-C18-O20-H36 -178°; hydrogen bond N3-H···N15 2.06 Å,1.22
4,O1-C2-N3-C4 4°; C2-N3-C4-C5 18°; O1-C2-C14-N15 23°; C16-N17-C18-O19 -172°; N17-C18-O20-H36 179°,10.18
5,O1-C2-N3-C4 159°; C2-N3-C4-C5 -57°; O1-C2-C14-N15 139°; C16-N17-C18-O19 11°; N17-C18-O20-H36 -179°,15.93

C[Si](C)(C)CC(=O)OC(=O)CC(=O)O

conformer,shape,energy above the lowest (kJ/mol)
1,C1-Si2-C5-C6 -166°; Si2-C5-C6-O7 94°; C5-C6-O8-C9 -173°; C6-O8-C9-O10 38°; O8-C9-C11-C12 67°,0.00
2,C1-Si2-C5-C6 -54°; Si2-C5-C6-O7 99°; C5-C6-O8-C9 -54°; C6-O8-C9-O10 -9°; O8-C9-C11-C12 -177°,1.04
3,C1-Si2-C5-C6 -83°; Si2-C5-C6-O7 -102°; C5-C6-O8-C9 161°; C6-O8-C9-O10 -32°; O8-C9-C11-C12 -47°,1.47
4,C1-Si2-C5-C6 52°; Si2-C5-C6-O7 -93°; C5-C6-O8-C9 172°; C6-O8-C9-O10 144°; O8-C9-C11-C12 -149°; hydrogen bond O14-H···O10 1.79 Å,1.59
5,C1-Si2-C5-C6 -56°; Si2-C5-C6-O7 -11°; C5-C6-O8-C9 158°; C6-O8-C9-O10 159°; O8-C9-C11-C12 -44°,3.37

C=C[C@@H](CC(=O)O)O/C=C/c1ccc(OC)cc1

conformer,shape,energy above the lowest (kJ/mol)
1,C1-C2-C3-C4 99°; C2-C3-C4-C5 -74°; C3-C4-C5-O6 -25°; C4-C5-O7-H25 177°; C2-C3-O8-C9 75°,0.00
2,C1-C2-C3-C4 107°; C2-C3-C4-C5 -62°; C3-C4-C5-O6 127°; C4-C5-O7-H25 -180°; C2-C3-O8-C9 74°,3.60
3,C1-C2-C3-C4 110°; C2-C3-C4-C5 -168°; C3-C4-C5-O6 44°; C4-C5-O7-H25 -179°; C2-C3-O8-C9 162°,5.49
4,C1-C2-C3-C4 103°; C2-C3-C4-C5 -73°; C3-C4-C5-O6 -36°; C4-C5-O7-H25 178°; C2-C3-O8-C9 163°,6.53
5,C1-C2-C3-C4 7°; C2-C3-C4-C5 -77°; C3-C4-C5-O6 -40°; C4-C5-O7-H25 178°; C2-C3-O8-C9 159°,7.41